Acidities of COc1cnccc1S, calculated (isolated molecules, 298.15 K, machine-learned potential, ±0.5 kcal/mol)

ion formed,atom,deprotonation enthalpy (kcal/mol)
COc1cnccc1[S-],S,333.4